## Tautomers, computed (gas phase, 298.15 K, machine-learned potential, ±0.02 eV)

| tautomer A | tautomer B | ΔH (A to B) (eV) | ΔG (A to B) (eV) | B at equilibrium (%) |
| --- | --- | --- | --- | --- |
| C=C(O)C1CCC(N(C)C)C1 | CC(=O)C1CCC(N(C)C)C1 | -0.523 | -0.545 | >99 |
| CC(O)=C1CCC(N(C)C)C1 | CC(=O)C1CCC(N(C)C)C1 | -0.375 | -0.386 | >99 |
| CC(O)=C1CCC(S(C)(=O)=O)C1 | CC(=O)C1CCC(S(C)(=O)=O)C1 | -0.455 | -0.447 | >99 |
| C=C(O)C1CCC(S(C)(=O)=O)C1 | CC(=O)C1CCC(S(C)(=O)=O)C1 | -0.542 | -0.564 | >99 |
| CC(O)=C1CCC(S(C)=O)C1 | CC(=O)C1CCC(S(C)=O)C1 | -0.476 | -0.469 | >99 |
| C=C(O)C1CCC(S(C)=O)C1 | CC(=O)C1CCC(S(C)=O)C1 | -0.452 | -0.513 | >99 |
| C=C(O)C1CCC(c2ccccc2)C1 | CC(=O)C1CCC(c2ccccc2)C1 | -0.536 | -0.530 | >99 |
| CC(O)=C1CCC(c2ccccc2)C1 | CC(=O)C1CCC(c2ccccc2)C1 | -0.403 | -0.391 | >99 |
| C=C(O)C1CCC(CC(C)=O)C1 | CC(=O)CC1CCC(C(C)=O)C1 | -0.534 | -0.537 | >99 |
| CC(O)=CC1CCC(=C(C)O)C1 | CC(=O)CC1CCC(C(C)=O)C1 | -0.868 | -0.878 | >99 |
| CC(=O)CC1CCC(=C(C)O)C1 | CC(=O)CC1CCC(C(C)=O)C1 | -0.407 | -0.400 | >99 |
| C=C(O)CC1CCC(C(C)=O)C1 | CC(=O)CC1CCC(C(C)=O)C1 | -0.531 | -0.553 | >99 |
| C=C(O)CC1CCC(CC#N)C1 | CC(=O)CC1CCC(CC#N)C1 | -0.516 | -0.544 | >99 |
| CC(O)=CC1CCC(CC#N)C1 | CC(=O)CC1CCC(CC#N)C1 | -0.499 | -0.503 | >99 |